# Bonds broken and formed (computed, gas phase, 298.15 K, bond dissociation enthalpies in kJ/mol, machine-learned potential, ±2 kJ/mol)

CC(C)COC(=O)CC=O + methane (C) → CC(=O)OCC(C)C + acetaldehyde (CC=O): ΔH -0.1 kJ/mol
  broken: C-C in CC(C)COC(=O)CC=O 353.3, C-H in methane (C) 438.0
  formed: C-C in CC(=O)OCC(C)C 392.8, C-H in acetaldehyde (CC=O) 398.6